Conformers (computed, isolated molecules, atoms numbered as in the SMILES, hydrogens last, from a machine-learned potential, ±0.4 kJ/mol):

NC[C@]12CCC[C@@H]1[C@H](Cl)CO2:

conformer: shape | energy above the lowest (kJ/mol)
1: H12-N1-C2-C3 -60°; N1-C2-C3-C4 -67° | 0.0
2: H12-N1-C2-C3 -157°; N1-C2-C3-C4 56° | 7.8
3: H12-N1-C2-C3 -158°; N1-C2-C3-C4 -61° | 12.6
4: H12-N1-C2-C3 -52°; N1-C2-C3-C4 56° | 13.8
5: H12-N1-C2-C3 -82°; N1-C2-C3-C4 -178° | 18.4

NC[C@]12CCC[C@H]1C[C@H](C(=O)O)C2:

1: H14-N1-C2-C3 -74°; N1-C2-C3-C4 173°; C8-C9-C10-O11 -17°; C9-C10-O12-H28 178° | 0.0
2: H14-N1-C2-C3 -71°; N1-C2-C3-C4 55°; C8-C9-C10-O11 -86°; C9-C10-O12-H28 -177° | 0.5
3: H14-N1-C2-C3 -172°; N1-C2-C3-C4 50°; C8-C9-C10-O11 -78°; C9-C10-O12-H28 -177° | 1.0
4: H14-N1-C2-C3 -173°; N1-C2-C3-C4 172°; C8-C9-C10-O11 -88°; C9-C10-O12-H28 -176° | 2.2
5: H14-N1-C2-C3 -68°; N1-C2-C3-C4 -179°; C8-C9-C10-O11 -3°; C9-C10-O12-H28 177° | 3.9

NC[C@]12CCC[C@H]1C[C@@H](C(=O)O)C2:

1: H14-N1-C2-C3 169°; N1-C2-C3-C4 -177°; C8-C9-C10-O11 72°; C9-C10-O12-H28 178° | 0.0
2: H14-N1-C2-C3 75°; N1-C2-C3-C4 -179°; C8-C9-C10-O11 86°; C9-C10-O12-H28 177° | 0.3
3: H14-N1-C2-C3 166°; N1-C2-C3-C4 64°; C8-C9-C10-O11 57°; C9-C10-O12-H28 180° | 0.6
4: H14-N1-C2-C3 -61°; N1-C2-C3-C4 63°; C8-C9-C10-O11 68°; C9-C10-O12-H28 178° | 1.6
5: H14-N1-C2-C3 -167°; N1-C2-C3-C4 176°; C8-C9-C10-O11 93°; C9-C10-O12-H28 177° | 7.1